**Reaction enthalpies from bond strengths (computed, gas phase, 298.15 K, bond dissociation enthalpies in kJ/mol, ±2 kJ/mol)**

Cc1sccc1[N+](=O)[O-] + OO (hydrogen peroxide) -> Cc1sc(O)cc1[N+](=O)[O-] + O (water); broken C-H in Cc1sccc1[N+](=O)[O-] 495.1, O-O in OO (hydrogen peroxide) 209.5; formed C-O in Cc1sc(O)cc1[N+](=O)[O-] 466.1, H-O in O (water) 496.4; ΔH 704.6 - 962.5 = -257.9 kJ/mol